**Reaction energies, calculated (isolated molecules, 298.15 K, machine-learned potential, ±1 kcal/mol)**

reaction	reaction enthalpy (kcal/mol)	ΔG (kcal/mol)
NCC#Cc1cccc(O)n1 + nitric acid, O[N+](=O)[O-] → NCC#Cc1ccc([N+](=O)[O-])c(O)n1 + water, O	-27.4	-25.4
NCC(=O)C(=NO)c1c(F)nc(Br)c2nc(S)n(B(O)O)c12 + chlorine, ClCl → NC(Cl)C(=O)C(=NO)c1c(F)nc(Br)c2nc(S)n(B(O)O)c12 + hydrogen chloride, Cl	-25.0	-24.7